Bond lengths and angles of C[Si@@](CC#N)(CC(=O)O)c1ncnnc1OCc1nnsn1 (calculated, gas phase, atoms numbered as in the SMILES, hydrogens last):

bond: length (Å)
C1-Si2: 1.848
Si2-C3: 1.888
C3-C4: 1.454
C4#N5: 1.157
Si2-C6: 1.885
C6-C7: 1.493
C7=O8: 1.209
C7-O9: 1.342
Si2-C10: 1.892
C10:N11: 1.324
N11:C12: 1.349
C12:N13: 1.318
N13:N14: 1.344
N14:C15: 1.311
C15-O16: 1.344
O16-C17: 1.435
C17-C18: 1.490
C18:N19: 1.363
N19:N20: 1.297
N20:S21: 1.647
S21:N22: 1.614
C15:C10: 1.415
N22:C18: 1.323
C1-H23: 1.090
C1-H24: 1.090
C1-H25: 1.089
C3-H26: 1.089
C3-H27: 1.091
C6-H28: 1.089
C6-H29: 1.091
O9-H30: 0.973
C12-H31: 1.080
C17-H32: 1.087
C17-H33: 1.087

angle: value (degrees)
C1-Si2-C3: 111.2
C1-Si2-C6: 110.7
C1-Si2-C10: 108.1
C3-Si2-C6: 108.3
C3-Si2-C10: 108.7
C6-Si2-C10: 109.8
Si2-C3-C4: 110.0
C3-C4-N5: 176.2
Si2-C6-C7: 112.4
C6-C7-O8: 124.3
C6-C7-O9: 112.6
O8-C7-O9: 123.1
Si2-C10-N11: 118.2
Si2-C10-C15: 124.3